Calculated enthalpies of isomers of C13H18 (gas phase, 298.15 K, ±1 kJ/mol)

isomer: ΔH relative to the lowest isomer listed (kJ/mol)
- C=C(C)[C@@H]1C=C[C@@H](C2CCC2)C=C1: 0.9
- C=C(C)[C@@H]1C=C[C@H](C2CCC2)C=C1: 0.0